Electron affinities of radicals, calculated (gas phase, 298.15 K, ±2 kJ/mol)

radical	anion	electron affinity (kJ/mol)
[CH2]S(=O)C=C=CC	[CH2-]S(=O)C=C=CC	179.1
[O]c1cocc1C1CC1	[O-]c1cocc1C1CC1	177.4
[O]C(=O)C1=NCCO1	O=C([O-])C1=NCCO1	367.9
COC(=O)[CH]C(N)CS	COC(=O)[CH-]C(N)CS	188.9
COC(=O)CC(N)C[S]	COC(=O)CC(N)C[S-]	226.9
O=C([CH]C1CCC1)NO	O=C([CH-]C1CCC1)NO	188.5
O=C(CC1CCC1)[N]O	O=C(CC1CCC1)[N-]O	235.2
[O]NC(=O)CC1CCC1	O=C(CC1CCC1)N[O-]	160.9
C=CCCC(CN)C[S]	C=CCCC(CN)C[S-]	225.2